Bond dissociation enthalpies (computed, isolated molecules, 298.15 K, from a machine-learned potential, ±1.9 kJ/mol)

CC(C)CNCCO:

bond  radicals formed        bond dissociation enthalpy (kJ/mol)
O-H   CC(C)CNCC[O] + [H]     441.1
C-H   [CH2]C(C)CNCCO + [H]   425.1
C-H   C[C](C)CNCCO + [H]     406.0
C-O   [CH2]CNCC(C)C + [OH]   402.3
C-H   CC(C)CNC[CH]O + [H]    392.6
N-H   CC(C)C[N]CCO + [H]     391.3
C-H   CC(C)[CH]NCCO + [H]    387.3
C-H   CC(C)CN[CH]CO + [H]    383.2
C-C   [CH3] + C[CH]CNCCO     370.1
C-N   CC(C)C[NH] + [CH2]CO   352.5
C-N   [CH2]C(C)C + [NH]CCO   347.1
C-C   [CH2]NCC(C)C + [CH2]O  337.2
C-C   C[CH]C + [CH2]NCCO     336.6

CC(C)CNCCl:

bond  radicals formed       bond dissociation enthalpy (kJ/mol)
C-H   [CH2]C(C)CNCCl + [H]  424.8
N-H   CC(C)C[N]CCl + [H]    413.6
C-H   C[C](C)CNCCl + [H]    406.3
C-H   CC(C)CN[CH]Cl + [H]   401.1
C-H   CC(C)[CH]NCCl + [H]   393.9
C-C   [CH3] + C[CH]CNCCl    370.8
C-N   [CH2]C(C)C + [NH]CCl  365.8
C-N   CC(C)C[NH] + [CH2]Cl  360.2
C-C   C[CH]C + [CH2]NCCl    345.7
C-Cl  [CH2]NCC(C)C + [Cl]   342.2